Computed forces (±9 meV/Å), one bond to hydrogen stretched or pressed. Atoms in the order of the SMILES, hydrogens last

| molecule | bond | relaxed length (Å) | length (Å) | force on H, away from its neighbour (meV/Å) | energy above the relaxed shape (meV) |
| --- | --- | --- | --- | --- | --- |
| CC(=O)CC#Cc1ccc(Cl)cc1 | C9–H20 | 1.080 | 0.950 | 6684 | 379 |
| C[S@@](=O)NC(=O)N[C@H]1CO1 | C1–H13 | 1.087 | 1.195 | -2692 | 161 |